# Calculated reaction enthalpies from bond strengths (isolated molecules, 298.15 K, bond dissociation enthalpies in kcal/mol, ±0.6 kcal/mol)

O=[N+]([O-])c1ccnc(Br)c1 + OO (hydrogen peroxide) -> O (water) + O=[N+]([O-])c1cc(O)nc(Br)c1
Broken: H-C in O=[N+]([O-])c1ccnc(Br)c1 109.4, O-O in OO (hydrogen peroxide) 50.1
Formed: H-O in O (water) 118.6, C-O in O=[N+]([O-])c1cc(O)nc(Br)c1 116.4
ΔH = 159.5 - 235.0 = -75.5 kcal/mol

O=[N+]([O-])c1ccnc(C2CC2)c1 + ClCl (chlorine) -> Cl (hydrogen chloride) + O=[N+]([O-])c1ccnc(C2(Cl)CC2)c1
Broken: H-C in O=[N+]([O-])c1ccnc(C2CC2)c1 101.3, Cl-Cl in ClCl (chlorine) 57.8
Formed: H-Cl in Cl (hydrogen chloride) 103.0, C-Cl in O=[N+]([O-])c1ccnc(C2(Cl)CC2)c1 83.5
ΔH = 159.1 - 186.5 = -27.4 kcal/mol

OCc1cc(-c2ccccc2)ccn1 + O (water) -> OC(O)c1cc(-c2ccccc2)ccn1 + [H][H] (hydrogen)
Broken: C-H in OCc1cc(-c2ccccc2)ccn1 79.7, O-H in O (water) 118.6
Formed: C-O in OC(O)c1cc(-c2ccccc2)ccn1 82.7, H-H in [H][H] (hydrogen) 104.1
ΔH = 198.3 - 186.8 = 11.5 kcal/mol

OCc1cc(O)ccn1 + C (methane) -> CCO (ethanol) + Oc1ccncc1
Broken: C-C in OCc1cc(O)ccn1 98.0, C-H in C (methane) 104.7
Formed: C-C in CCO (ethanol) 87.0, C-H in Oc1ccncc1 107.3
ΔH = 202.7 - 194.3 = 8.4 kcal/mol